## Reaction thermochemistry (computed, isolated molecules, 298.15 K, machine-learned potential, ±0.7 kcal/mol)

reaction                                                                        type                               heat of reaction (kcal/mol)  ΔG (kcal/mol)
O=CCCCOc1ccccc1 + ClCl (chlorine) = O=CCCCOc1ccccc1Cl + Cl (hydrogen chloride)  chlorination of the aromatic ring  -27.1                        -26.2
O=CCCCOc1ccccc1 + O (water) = OC(O)CCCOc1ccccc1                                 hydration of the carbonyl group    -6.6                         6.0